Vibrations of O=C(O)C[P@@H]COc1ccccc1, C9H11O3P, computed (gas phase, harmonic)

Vibrational wavenumbers, cm⁻¹: 18, 30, 35, 67, 118, 174, 188, 218, 239, 308, 394, 419, 434, 514, 519, 579, 616, 622, 667, 701, 715, 736, 764, 777, 821, 832, 856, 887, 900, 946, 978, 996, 999, 1014, 1044, 1071, 1104, 1142, 1171, 1186, 1193, 1257, 1265, 1269, 1326, 1348, 1360, 1383, 1452, 1483, 1492, 1532, 1638, 1651, 1803, 2412, 3020, 3066, 3086, 3126, 3184, 3191, 3202, 3211, 3222, 3765
Zero-point energy: 488.9 kJ/mol
Entropy at 298.15 K (vibrations below 60 cm^-1 counted as 60): 474.4 J/(mol K)
Rotational constants (GHz): 1.346, 0.329, 0.307